## Computed enthalpies of isomers (isolated molecules, 298.15 K)

### C17H18O (±1.2 kJ/mol)

isomer: ΔH relative to the lowest isomer listed (kJ/mol)
- COc1ccc(/C(C)=C/Cc2ccccc2)cc1: 2.5
- COc1ccc(/C(C)=C\Cc2ccccc2)cc1: 0.0

### C17H15N3O2S (±4 kJ/mol)

- O=[N+]([O-])c1ccc(Nc2cccc3c2CCCC3)c2cnsc12: 245.3
- CCOc1cc(CNc2ccc3sccc3c2)cc2onnc12: 221.0
- O=S(=O)(Nc1cccc2c1CCC2)c1ccc2cncnc2c1: 38.9
- OCCSc1ccc2nc(Cc3cccc4ocnc34)[nH]c2c1: 0.0

### C10H13N5O3 (±3 kJ/mol)

- COc1cncc(CCO)c1[C@@H](O)c1nn[nH]n1: 426.4
- CC(=O)Nc1cc(NC(C)=O)nc(NC(C)=O)n1: 0.0

### C13H18FN2O3P (±1.3 kJ/mol)

- CP(C)c1ncnc(OC[C@@H]2CCC[C@@H]2OC=O)c1F: 5.8
- CP(C)c1ncnc(OC[C@@H]2CCC[C@H]2OC=O)c1F: 0.0

### C11H11FN2 (±3 kJ/mol)

- CN(/C=C/F)Cc1ccc(C#N)cc1: 136.4
- CN(/C=C/C#N)Cc1ccc(F)cc1: 97.8
- C=Cc1cc(NC)c(F)c(C#N)c1C: 87.9
- FCc1cc(Cc2ccccc2)[nH]n1: 51.6
- CCc1cc(-c2ccc(F)cc2)n[nH]1: 27.1
- Nc1ccc(-c2ccc(CF)[nH]2)cc1: 0.0

### C14H26N2 (±1.1 kJ/mol)

- CC(C)[C@@H]1C[C@@H]2C[C@@H]3NCCC[C@@H]3N[C@H]2C1: 31.2
- CC(C)[C@@H]1C[C@@H]2C[C@H]3NCCC[C@@H]3N[C@H]2C1: 23.1
- CC(C)[C@@H]1C[C@@H]2C[C@H]3NCCC[C@H]3N[C@H]2C1: 3.2
- CC(C)[C@@H]1C[C@@H]2C[C@H]3NCCC[C@@H]3N[C@@H]2C1: 0.0

### C15H25F3N2O2 (±1.3 kJ/mol)

- CN[C@@]12C[C@@H](OC(F)(F)F)CC[C@@H](/C=N\O)C[C@H]1CC[C@H]2C: 11.5
- CN[C@@]12C[C@@H](OC(F)(F)F)CC[C@H](/C=N\O)C[C@@H]1CC[C@@H]2C: 7.0
- CN[C@@]12C[C@@H](OC(F)(F)F)CC[C@H](/C=N/O)C[C@@H]1CC[C@@H]2C: 4.0
- CN[C@@]12C[C@@H](OC(F)(F)F)CC[C@@H](/C=N/O)C[C@@H]1CC[C@H]2C: 0.0

### C10H11NO3 (±1 kJ/mol)

- CC[C@@H]1C(=O)NC(=O)[C@@H]1c1ccco1: 4.3
- CC[C@@H]1C(=O)NC(=O)[C@H]1c1ccco1: 0.0